Heats of reaction, calculated (gas phase, 298.15 K, from a machine-learned potential, ±0.8 kcal/mol)

reaction: type; reaction enthalpy (kcal/mol); Gibbs energy of reaction (kcal/mol)
- COCC(CO)c1ccc(F)cc1 + methane (C) = ethanol (CCO) + COCCc1ccc(F)cc1: exchange of groups with methane; 5.2; 2.2